## Effects of one substituent (calculated, gas phase, 298.15 K, machine-learned potential, ±0.02 eV)

### Bond dissociation enthalpy

substituent,molecule,product,bond dissociation enthalpy (eV)
4-chlorophenyl,C#CCOC(=N)Cc1ccc(Cl)cc1,C#C[CH]OC(=N)Cc1ccc(Cl)cc1 + [H],3.653
H,C#CCOC(C)=N,C#C[CH]OC(C)=N + [H],3.788
methoxycarbonyl,C#CCOC(=N)CC(=O)OC,C#C[CH]OC(=N)CC(=O)OC + [H],3.788
vinyl,C#CCOC(=N)CC=C,C#C[CH]OC(=N)CC=C + [H],3.788
methylthio,C#CCOC(=N)CSC,C#C[CH]OC(=N)CSC + [H],3.794
2-furyl,C#CCOC(=N)Cc1ccco1,C#C[CH]OC(=N)Cc1ccco1 + [H],3.794
cyanomethyl,C#CCOC(=N)CCC#N,C#C[CH]OC(=N)CCC#N + [H],3.811

### Deprotonation enthalpy

substituent,molecule,product,deprotonation enthalpy (eV)
nitro,O=[N+]([O-])CCCc1ccccc1,O=[N+]([O-])[CH-]CCc1ccccc1,15.282
formyl,O=CCCCc1ccccc1,O=C[CH-]CCc1ccccc1,15.613
acetyl,CC(=O)CCCc1ccccc1,CC(=O)[CH-]CCc1ccccc1,15.727
carboxy,O=C(O)CCCc1ccccc1,O=C(O)[CH-]CCc1ccccc1,15.838
methylsulfonyl,CS(=O)(=O)CCCc1ccccc1,CS(=O)(=O)[CH-]CCc1ccccc1,15.875
methoxycarbonyl,COC(=O)CCCc1ccccc1,COC(=O)[CH-]CCc1ccccc1,15.965
carbamoyl,NC(=O)CCCc1ccccc1,NC(=O)[CH-]CCc1ccccc1,16.086
cyano,N#CCCCc1ccccc1,N#C[CH-]CCc1ccccc1,16.113

### Proton affinity

substituent,molecule,product,proton affinity (eV)
nitro,O=[N+]([O-])c1ccnc(Br)n1,O=[N+]([O-])c1ccnc(Br)[nH+]1,8.530
cyano,N#Cc1ccnc(Br)n1,N#Cc1ccnc(Br)[nH+]1,8.532
fluoro,Fc1ccnc(Br)n1,Fc1ccnc(Br)[nH+]1,8.612
hydroxy,Oc1ccnc(Br)n1,Oc1ccnc(Br)[nH+]1,8.904
formyl,O=Cc1ccnc(Br)n1,O=Cc1ccnc(Br)[nH+]1,8.910
carbamoyl,NC(=O)c1ccnc(Br)n1,NC(=O)c1ccnc(Br)[nH+]1,8.990
ethynyl,C#Cc1ccnc(Br)n1,C#Cc1ccnc(Br)[nH+]1,9.131
vinyl,C=Cc1ccnc(Br)n1,C=Cc1ccnc(Br)[nH+]1,9.224
amino,Nc1ccnc(Br)n1,Nc1ccnc(Br)[nH+]1,9.282
isopropyl,CC(C)c1ccnc(Br)n1,CC(C)c1ccnc(Br)[nH+]1,9.333
hydroxymethyl,OCc1ccnc(Br)n1,OCc1ccnc(Br)[nH+]1,9.336
tert-butyl,CC(C)(C)c1ccnc(Br)n1,CC(C)(C)c1ccnc(Br)[nH+]1,9.393